Proton affinities (computed, gas phase, 298.15 K, ±0.5 kcal/mol):

Oc1cnc(F)nc1

ion formed: atom; proton affinity (kcal/mol)
Oc1cnc(F)[nH+]c1: N; 203.8
[OH2+]c1cnc(F)nc1: O; 159.5

Oc1ncc(S)cn1

Oc1ncc(S)c[nH+]1: N; 212.9
Oc1ncc([SH2+])cn1: S; 179.0
[OH2+]c1ncc(S)cn1: O; 174.5